Computed bond dissociation enthalpy by substituent (isolated molecules, 298.15 K, ±3 kJ/mol)

substituent      molecule                    product                             bond dissociation enthalpy (kJ/mol)
benzyl           O=C(CCc1ccccc1)NCBr         O=C(CCc1ccccc1)[N]CBr + [H]         454
methylthio       CSCC(=O)NCBr                CSCC(=O)[N]CBr + [H]                464
bromo            O=C(CBr)NCBr                O=C(CBr)[N]CBr + [H]                466
azidocarbonyl    [N-]=[N+]=NC(=O)CC(=O)NCBr  [N-]=[N+]=NC(=O)CC(=O)[N]CBr + [H]  467
methoxycarbonyl  COC(=O)CC(=O)NCBr           COC(=O)CC(=O)[N]CBr + [H]           469

substituent    molecule                               product                           bond dissociation enthalpy (kJ/mol)
H              2-benzylpyridine, c1ccc(Cc2ccccn2)cc1  [c]1ccnc(Cc2ccccc2)c1 + [H]       468
carboxymethyl  O=C(O)Cc1cccnc1Cc1ccccc1               O=C(O)Cc1[c]ccnc1Cc1ccccc1 + [H]  468
2-oxopropyl    CC(=O)Cc1cccnc1Cc1ccccc1               CC(=O)Cc1[c]ccnc1Cc1ccccc1 + [H]  470
bromo          Brc1cccnc1Cc1ccccc1                    Brc1[c]ccnc1Cc1ccccc1 + [H]       474
cyano          N#Cc1cccnc1Cc1ccccc1                   N#Cc1[c]ccnc1Cc1ccccc1 + [H]      476